**Isomers, computed (gas phase, 298.15 K, ±0.009 eV)**

C9H13NO:

isomer: enthalpy above the lowest of these (eV)
- C(=C\[C@@H]1CO1)/C=N/C1CCC1: 0.000
- C(=C/[C@@H]1CO1)/C=N/C1CCC1: 0.090
- C(/C=C/[C@@H]1CO1)=N/C1CCC1: 0.159
- C(=C/[C@@H]1CO1)/C=N\C1CCC1: 0.253

C6H11NO2:

- O/N=C/C1CCOCC1: 0.000
- O/N=C\C1CCOCC1: 0.038

C10H11F3N3OP:

- C[P@@](c1nncc2c1CC2)[C@@H](C(N)=O)C(F)(F)F: 0.000
- C[P@@](c1nncc2c1CC2)[C@H](C(N)=O)C(F)(F)F: 0.109